Calculated reaction enthalpies from bond strengths (isolated molecules, 298.15 K, bond dissociation enthalpies in kJ/mol, ±2 kJ/mol):

CCc1cc(OC(C)=O)ccn1 + hydrogen chloride (Cl) -> acetyl chloride (CC(=O)Cl) + CCc1cc(O)ccn1; broken C-O in CCc1cc(OC(C)=O)ccn1 339.4, Cl-H in hydrogen chloride (Cl) 431.1; formed C-Cl in acetyl chloride (CC(=O)Cl) 352.4, O-H in CCc1cc(O)ccn1 392.9; ΔH 770.5 - 745.3 = 25.2 kJ/mol

CCc1cc(SC)ccn1 + hydrogen ([H][H]) -> methanethiol (CS) + 2-ethylpyridine (CCc1ccccn1); broken S-C in CCc1cc(SC)ccn1 362.8, H-H in hydrogen ([H][H]) 435.4; formed S-H in methanethiol (CS) 360.3, C-H in 2-ethylpyridine (CCc1ccccn1) 467.6; ΔH 798.2 - 827.9 = -29.7 kJ/mol